Electron affinities of radicals (computed, isolated molecules, 298.15 K, ±0.4 kcal/mol):

radical: anion | electron affinity (kcal/mol)
CC(=O)[CH]N=C=N: CC(=O)[CH-]N=C=N | 42.6
[CH2]C(=O)CN=C=N: [CH2-]C(=O)CN=C=N | 53.4